Torsional energies (computed, isolated molecules, the rest relaxed at each angle, atoms numbered as in the SMILES, hydrogens last, from a machine-learned potential, ±0.004 eV):

**CC(=O)/C(C)=N/O**

C1-C2-C4-C5 angle (degrees)	torsional energy (eV)
0	0.309
60	0.317
120	0.199
180	0.000
240	0.199
300	0.317

**O=[N+]([O-])c1ccc(C#[N+][O-])cc1**

O1-N2-C4-C5 angle (degrees)	torsional energy (eV)
0	0.000
60	0.157
120	0.157
180	0.000
240	0.157
300	0.157

**C#C/C(C)=C/[S@@](C)=O**

C3-C5-S6-C7 angle (degrees)	torsional energy (eV)
0	0.341
60	0.099
120	0.000
180	0.049
240	0.024
300	0.120

**C[Si](C)(C)CC=N**

C1-Si2-C5-C6 angle (degrees)	torsional energy (eV)
0	0.074
60	0.000
120	0.074
180	0.000
240	0.074
300	0.000